## Reaction thermochemistry (computed, gas phase, 298.15 K, ±3 kJ/mol)

{"reaction": "CC(=O)Nc1ccc(N)nn1 + chlorine (ClCl) = CC(=O)Nc1cc(Cl)c(N)nn1 + hydrogen chloride (Cl)", "type": "chlorination of the aromatic ring", "reaction_enthalpy_kj_per_mol": -123}
{"reaction": "CC(=O)Nc1ccc(N)nn1 + nitric acid (O[N+](=O)[O-]) = CC(=O)Nc1nnc(N)cc1[N+](=O)[O-] + water (O)", "type": "nitration of the aromatic ring with nitric acid", "reaction_enthalpy_kj_per_mol": -88}
{"reaction": "CC(=O)Nc1ccc(N)nn1 + nitric acid (O[N+](=O)[O-]) = CC(=O)Nc1cc([N+](=O)[O-])c(N)nn1 + water (O)", "type": "nitration of the aromatic ring with nitric acid", "reaction_enthalpy_kj_per_mol": -114}
{"reaction": "CC(=O)Nc1ccc(N)nn1 + water (O) = acetic acid (CC(=O)O) + Nc1ccc(N)nn1", "type": "hydrolysis of the C(=O)-N bond", "reaction_enthalpy_kj_per_mol": 12}
{"reaction": "CCC=Cc1cccc(C#N)c1 + hydrogen ([H][H]) = CCCCc1cccc(C#N)c1", "type": "hydrogenation of the C=C bond", "reaction_enthalpy_kj_per_mol": -110}
{"reaction": "CCC=Cc1cccc(C#N)c1 + chlorine (ClCl) = CCC=Cc1cc(C#N)ccc1Cl + hydrogen chloride (Cl)", "type": "chlorination of the aromatic ring", "reaction_enthalpy_kj_per_mol": -119}
{"reaction": "CCC=Cc1cccc(C#N)c1 + hydrogen bromide (Br) = CCCC(Br)c1cccc(C#N)c1", "type": "addition of hydrogen bromide to the C=C bond", "reaction_enthalpy_kj_per_mol": -58}
{"reaction": "CCC=Cc1cccc(C#N)c1 + hydrogen chloride (Cl) = CCC(Cl)Cc1cccc(C#N)c1", "type": "addition of hydrogen chloride to the C=C bond", "reaction_enthalpy_kj_per_mol": -57}
{"reaction": "COCCS(C)=O + chlorine (ClCl) = COC(Cl)CS(C)=O + hydrogen chloride (Cl)", "type": "chlorination of a saturated carbon", "reaction_enthalpy_kj_per_mol": -142}
{"reaction": "COCCS(C)=O + methane (C) = CCOC + dimethyl sulfoxide (CS(C)=O)", "type": "exchange of groups with methane", "reaction_enthalpy_kj_per_mol": 12}
{"reaction": "COCCS(C)=O + chlorine (ClCl) = COCCS(=O)CCl + hydrogen chloride (Cl)", "type": "chlorination of a saturated carbon", "reaction_enthalpy_kj_per_mol": -102}
{"reaction": "COCCS(C)=O + methane (C) = CCS(C)=O + dimethyl ether (COC)", "type": "exchange of groups with methane", "reaction_enthalpy_kj_per_mol": 21}